## Conformers (computed, isolated molecules, atoms numbered as in the SMILES, hydrogens last, ±0.1 kcal/mol)

### c1ccc(N2CC2)cc1

{"conformer": "1", "shape": "C3-C4-N5-C6 128°", "delta_e_kcal_per_mol": 0.00}
{"conformer": "2", "shape": "C3-C4-N5-C6 34°", "delta_e_kcal_per_mol": 3.22}

### c1ccc(N2C[C@@H]2C2CCC2)cc1

{"conformer": "1", "shape": "C3-C4-N5-C6 -131°; C6-C7-C8-C9 -138°", "delta_e_kcal_per_mol": 0.00}
{"conformer": "2", "shape": "C3-C4-N5-C6 -129°; C6-C7-C8-C9 -158°", "delta_e_kcal_per_mol": 0.71}
{"conformer": "3", "shape": "C3-C4-N5-C6 51°; C6-C7-C8-C9 -48°", "delta_e_kcal_per_mol": 0.89}
{"conformer": "4", "shape": "C3-C4-N5-C6 -129°; C6-C7-C8-C9 -30°", "delta_e_kcal_per_mol": 1.45}
{"conformer": "5", "shape": "C3-C4-N5-C6 -128°; C6-C7-C8-C9 -160°", "delta_e_kcal_per_mol": 1.50}

### c1ccc(N2C[C@@H]2[C@H]2CO2)cc1

{"conformer": "1", "shape": "C3-C4-N5-C6 -48°; C6-C7-C8-C9 125°", "delta_e_kcal_per_mol": 0.00}
{"conformer": "2", "shape": "C3-C4-N5-C6 59°; C6-C7-C8-C9 13°", "delta_e_kcal_per_mol": 0.62}
{"conformer": "3", "shape": "C3-C4-N5-C6 -45°; C6-C7-C8-C9 -2°", "delta_e_kcal_per_mol": 2.11}

### c1ccc(O[C@@H]2CN2c2ccccc2)cc1

{"conformer": "1", "shape": "C3-C4-O5-C6 -63°; C4-O5-C6-C7 152°; C7-N8-C9-C10 -56°", "delta_e_kcal_per_mol": 0.00}
{"conformer": "2", "shape": "C3-C4-O5-C6 105°; C4-O5-C6-C7 150°; C7-N8-C9-C10 132°", "delta_e_kcal_per_mol": 0.04}
{"conformer": "3", "shape": "C3-C4-O5-C6 6°; C4-O5-C6-C7 -88°; C7-N8-C9-C10 -52°", "delta_e_kcal_per_mol": 0.25}
{"conformer": "4", "shape": "C3-C4-O5-C6 -3°; C4-O5-C6-C7 167°; C7-N8-C9-C10 -142°", "delta_e_kcal_per_mol": 1.38}
{"conformer": "5", "shape": "C3-C4-O5-C6 -173°; C4-O5-C6-C7 -90°; C7-N8-C9-C10 -137°", "delta_e_kcal_per_mol": 1.99}

### c1coc([C@@H]2C[N@@]2[C@@H]2CO2)c1

{"conformer": "1", "shape": "O3-C4-C5-C6 -109°; C6-N7-C8-C9 120°", "delta_e_kcal_per_mol": 0.00}
{"conformer": "2", "shape": "O3-C4-C5-C6 161°; C6-N7-C8-C9 121°", "delta_e_kcal_per_mol": 0.53}
{"conformer": "3", "shape": "O3-C4-C5-C6 20°; C6-N7-C8-C9 -128°", "delta_e_kcal_per_mol": 3.19}
{"conformer": "4", "shape": "O3-C4-C5-C6 -110°; C6-N7-C8-C9 5°", "delta_e_kcal_per_mol": 4.13}

### c1coc([C@@H]2C[N@@]2[C@H]2CO2)c1

{"conformer": "1", "shape": "O3-C4-C5-C6 -109°; C6-N7-C8-C9 -173°", "delta_e_kcal_per_mol": 0.00}
{"conformer": "2", "shape": "O3-C4-C5-C6 21°; C6-N7-C8-C9 -171°", "delta_e_kcal_per_mol": 0.34}
{"conformer": "3", "shape": "O3-C4-C5-C6 -108°; C6-N7-C8-C9 66°", "delta_e_kcal_per_mol": 1.55}